Reaction energies (computed, gas phase, 298.15 K, ±0.03 eV):

reaction: type, heat of reaction (eV), ΔG (eV), log10 K
O=C(O)CC=CP + 1,3-butadiene (C=CC=C) -> O=C(O)CC1CC=CCC1P: Diels-Alder reaction with 1,3-butadiene, -1.687, -1.014, 17.1
O=C(O)CC=CP + methane (C) -> acetic acid (CC(=O)O) + CC=CP: exchange of groups with methane, 0.071, -0.021, 0.4